# Isomers, calculated (isolated molecules, 298.15 K)

## C9H16N2S2 (±1 kJ/mol)

isomer                                   ΔH relative to the lowest isomer listed (kJ/mol)
C1N[C@@H]2CN[C@@H]3CCS[C@@H]3[C@@H]2CS1  0
C1N[C@@H]2CN[C@@H]3CCS[C@@H]3[C@H]2CS1   6
C1N[C@@H]2CN[C@@H]3CCS[C@H]3[C@@H]2CS1   29
C1N[C@@H]2CN[C@@H]3CCS[C@H]3[C@H]2CS1    40

## C5H11NO2 (±0.8 kJ/mol)

isomer                  ΔH relative to the lowest isomer listed (kJ/mol)
COC[C@@H](N)[C@H]1CO1   0
COC[C@@H](N)[C@@H]1CO1  1

## C17H20N4O (±1.3 kJ/mol)

isomer                                         ΔH relative to the lowest isomer listed (kJ/mol)
C[C@@H](N)[C@@H](C)c1ccncc1C(=O)N1CCc2ncccc21  0
C[C@H](N)[C@@H](C)c1ccncc1C(=O)N1CCc2ncccc21   1

## C2H9BO4SSi (±1.7 kJ/mol)

isomer                   ΔH relative to the lowest isomer listed (kJ/mol)
CS(=O)(=O)[SiH2]CB(O)O   0
C[S@@](=O)[SiH2]OCB(O)O  5
C[S@@](=O)CO[SiH2]B(O)O  33
CS(=O)(=O)C[SiH2]B(O)O   52

## C14H20S (±3 kJ/mol)

isomer                             ΔH relative to the lowest isomer listed (kJ/mol)
CS[C@@H]1CCC[C@H](Cc2ccccc2)C1     0
CS[C@H]1CC[C@H](Cc2ccccc2)CC1      0
CS[C@@H]1CCCC[C@@H]1Cc1ccccc1      0
CC(C)(C)[C@@H]1C=CCC[C@H]1c1cccs1  69
C=C[C@H](C[C@H](C=C)C(C)C)c1cccs1  158

## C8H17NO (±0.8 kJ/mol)

isomer                    ΔH relative to the lowest isomer listed (kJ/mol)
CN(C)[C@@H]1CCC[C@H]1CO   0
CN(C)[C@@H]1CCC[C@@H]1CO  0